A distorted molecule: calculated positions (Å), relaxed positions (Å), forces (eV/Å, ±0.009) and work on the way back, half of force times distance (eV); atoms in the order of the SMILES, hydrogens last

FC(F)(F)c1ccc([C@H]2[C@@H]3CCC[C@@H]32)cc1

Positions:
F1 3.82 1.30 -3.64
C2 3.26 0.08 -3.55
F3 4.29 -0.78 -3.44
F4 2.66 -0.14 -4.74
C5 2.28 0.02 -2.42
C6 2.76 -0.37 -1.14
C7 1.89 -0.41 -0.08
C8 0.51 -0.08 -0.21
C9 -0.42 -0.13 0.95
C10 -1.50 0.88 1.04
C11 -1.99 1.21 2.42
C12 -2.18 -0.20 3.10
C13 -2.52 -1.16 1.94
C14 -1.83 -0.54 0.73
C15 0.11 0.34 -1.52
C16 0.95 0.35 -2.63
H17 3.80 -0.64 -1.04
H18 2.25 -0.75 0.87
H19 0.12 -0.42 1.84
H20 -1.57 1.63 0.26
H21 -2.94 1.70 2.37
H22 -1.34 1.84 3.04
H23 -2.96 -0.21 3.86
H24 -1.26 -0.50 3.56
H25 -2.20 -2.18 2.12
H26 -3.60 -1.14 1.72
H27 -2.02 -0.86 -0.28
H28 -0.96 0.56 -1.67
H29 0.59 0.66 -3.59

Relaxed positions:
F1 3.81 1.31 -3.66
C2 3.26 0.08 -3.56
F3 4.27 -0.78 -3.44
F4 2.65 -0.16 -4.73
C5 2.31 0.00 -2.41
C6 2.77 -0.37 -1.15
C7 1.89 -0.41 -0.08
C8 0.54 -0.07 -0.23
C9 -0.37 -0.12 0.93
C10 -1.49 0.88 1.05
C11 -2.01 1.18 2.44
C12 -2.19 -0.20 3.09
C13 -2.52 -1.15 1.93
C14 -1.81 -0.55 0.73
C15 0.10 0.30 -1.51
C16 0.97 0.34 -2.58
H17 3.80 -0.64 -1.01
H18 2.25 -0.70 0.90
H19 0.11 -0.43 1.85
H20 -1.54 1.65 0.29
H21 -2.97 1.70 2.36
H22 -1.34 1.82 3.01
H23 -2.96 -0.19 3.85
H24 -1.27 -0.51 3.57
H25 -2.23 -2.17 2.13
H26 -3.60 -1.14 1.73
H27 -2.09 -0.85 -0.27
H28 -0.94 0.57 -1.67
H29 0.61 0.62 -3.56

Forces:
F1 0.06 0.21 -0.05
C2 0.29 -0.03 -0.31
F3 -0.69 0.20 0.03
F4 0.19 -0.08 0.31
C5 0.82 -0.68 0.60
C6 -0.31 0.50 -1.82
C7 -1.25 -0.05 0.65
C8 0.65 0.52 -1.74
C9 1.96 -0.09 -0.74
C10 -0.52 0.88 -0.30
C11 -0.06 -1.12 0.94
C12 -0.61 0.34 -0.69
C13 -0.65 0.89 -0.67
C14 0.08 -0.55 0.64
C15 -1.14 -0.53 1.16
C16 0.26 0.05 0.98
H17 -0.04 -0.01 0.12
H18 0.09 -0.03 0.38
H19 -0.29 -0.06 0.29
H20 0.17 -0.10 0.17
H21 -0.53 0.29 -0.13
H22 0.16 0.00 -0.27
H23 0.18 0.14 -0.04
H24 0.42 -0.15 0.31
H25 0.04 -0.29 0.12
H26 0.43 -0.17 0.36
H27 -0.42 -0.06 -0.11
H28 0.73 0.01 0.02
H29 -0.02 -0.02 -0.21

Work:
F1 0.00
C2 0.00
F3 0.01
F4 0.00
C5 0.02
C6 0.01
C7 0.00
C8 0.03
C9 0.06
C10 0.00
C11 0.03
C12 0.01
C13 0.01
C14 0.00
C15 0.02
C16 0.03
H17 0.00
H18 0.00
H19 0.00
H20 0.00
H21 0.01
H22 0.00
H23 0.00
H24 0.00
H25 0.00
H26 0.00
H27 0.01
H28 0.01
H29 0.00

Sum of the work: 0.26 eV. Energy above the relaxed shape: 0.28 eV